Reaction thermochemistry (calculated, gas phase, 298.15 K, ±0.03 eV)

reaction	type	heat of reaction (eV)	ΔG (eV)
O=C(CCc1ccccc1)NCc1ccccc1 + chlorine, ClCl = O=C(CCc1ccccc1Cl)NCc1ccccc1 + hydrogen chloride, Cl	chlorination of the aromatic ring	-1.317	-1.279
CC(C)CC(O)CC#N + methane, C = isobutane, CC(C)C + CC(O)CC#N	exchange of groups with methane	0.098	0.036
C=CCCCCCC(F)(F)F + hydrogen bromide, Br = FC(F)(F)CCCCCCCBr	addition of hydrogen bromide to the C=C bond	-0.736	-0.261
C[Si](C)(C)CC=N + methane, C = CC=N + C[Si](C)(C)C	exchange of groups with methane	0.117	0.095
Fc1cnccc1C(F)(F)F + chlorine, ClCl = Fc1c(C(F)(F)F)ccnc1Cl + hydrogen chloride, Cl	chlorination of the aromatic ring	-1.207	-1.182
CC(=O)NC(=Cc1ccc(F)cc1)C1CC1 + methane, C = ethane, CC + O=CNC(=Cc1ccc(F)cc1)C1CC1	exchange of groups with methane	0.350	0.327
CC(C)C1CCC=C1N + bromine, BrBr = CC(C)C1CCC(Br)C1(N)Br	addition of bromine to the C=C bond	-1.221	-0.689
COCc1cccc(C=[N+]=[N-])c1 + chlorine, ClCl = [N-]=[N+]=Cc1cccc(COCCl)c1 + hydrogen chloride, Cl	chlorination of a saturated carbon	-1.427	-1.380
O=C1CC1C1CO1 + water, O = OC1(O)CC1C1CO1	hydration of the carbonyl group	-0.756	-0.255
O=C(O)c1cnccc1C1CC1 + hydrogen, [H][H] = CCCc1ccncc1C(=O)O	opening of the three-membered ring with hydrogen	-1.611	-1.270
CSc1ccc(Cc2ccccc2)nc1 + methane, C = CSc1ccc(C)nc1 + toluene, Cc1ccccc1	exchange of groups with methane	0.119	-0.051
CS(=O)(=O)c1ccc(C#N)c(C(F)(F)F)c1 + methane, C = Cc1cc(S(C)(=O)=O)ccc1C#N + fluoroform, FC(F)F	exchange of groups with methane	-0.067	-0.171